Bond lengths and angles of NCc1cccc(B(O)O)c1COC1CSC1 (calculated, isolated molecules, atoms numbered as in the SMILES, hydrogens last)

bond: length (Å)
- N1-C2: 1.467
- C2-C3: 1.510
- C3:C4: 1.395
- C4:C5: 1.386
- C5:C6: 1.387
- C6:C7: 1.401
- C7-B8: 1.583
- B8-O9: 1.368
- B8-O10: 1.354
- C7:C11: 1.412
- C11-C12: 1.514
- C12-O13: 1.433
- O13-C14: 1.413
- C14-C15: 1.524
- C15-S16: 1.836
- S16-C17: 1.836
- C11:C3: 1.405
- C17-C14: 1.531

angle: value (degrees)
- N1-C2-C3: 110.8
- C2-C3-C4: 117.3
- C2-C3-C11: 123.2
- C4-C3-C11: 119.5
- C3-C4-C5: 121.1
- C4-C5-C6: 119.2
- C5-C6-C7: 121.7
- C6-C7-B8: 115.3
- C6-C7-C11: 118.4
- B8-C7-C11: 126.3
- C7-B8-O9: 115.6
- C7-B8-O10: 126.6
- O9-B8-O10: 117.9
- C7-C11-C12: 120.2